Geometry (calculated, isolated molecules, Å, at the energy minimum)

**COC(=O)[C@H](CO)CP(C)C, C7H15O3P**

Rotational constants (GHz): 1.477, 0.545, 0.436

26
C7H15O3P
H -2.051 -1.541 -2.591
C 0.062 0.093 2.051
C -1.478 -2.250 -1.995
H -1.974 -3.218 -2.053
H 0.587 -3.095 -0.244
O 1.731 2.001 0.873
C -0.278 -2.972 0.410
O 1.321 -0.545 2.023
H 0.743 -0.628 -0.609
C 0.620 1.871 0.410
H 1.239 4.389 0.030
C -0.276 -0.265 -0.458
H -0.807 -3.922 0.484
H 1.960 0.146 1.819
C 0.959 3.809 -0.844
P -1.429 -1.699 -0.243
C -0.314 0.726 0.715
H 0.080 -2.693 1.399
H 1.857 3.422 -1.319
H 0.386 4.412 -1.539
O 0.093 2.731 -0.468
H -0.675 -0.669 2.302
H -1.326 1.129 0.793
H -0.475 -2.344 -2.416
H 0.029 0.856 2.835
H -0.586 0.256 -1.365

**COC(=O)[C@H](CO)C[S@@](C)=O, C6H12O4S**

Rotational constants (GHz): 1.655, 0.661, 0.585

23
C6H12O4S
O -1.830 -1.816 1.729
H -2.308 -0.203 -1.400
C 0.577 0.887 -0.553
S -2.368 -0.669 0.933
O 0.689 -1.734 0.801
H -1.714 1.546 0.563
H -0.165 -2.052 1.147
H -2.783 -1.885 -1.004
H -1.437 0.988 2.215
O -0.217 1.180 -1.414
C 0.964 -0.542 1.495
H 0.694 -0.630 2.551
H 2.034 -0.367 1.429
H 0.666 1.547 1.418
H 3.369 0.862 -2.132
O 1.889 0.768 -0.770
C 2.291 0.973 -2.130
H -1.064 -1.400 -0.925
C 0.240 0.674 0.908
C -2.091 -1.074 -0.787
C -1.266 0.752 1.163
H 2.003 1.966 -2.463
H 1.827 0.229 -2.772

**COC(=O)[C@H](CO)Cc1cccs1, C9H12O3S**

Rotational constants (GHz): 1.372, 0.391, 0.323

25
C9H12O3S
H 2.474 3.760 1.863
O -2.039 -1.817 -0.709
C 1.578 1.790 1.387
S -0.868 2.505 1.465
H 1.873 -1.652 -1.185
H 2.465 1.186 1.266
H 0.029 4.710 1.998
O -0.030 -2.565 -1.361
C 1.012 0.037 -1.459
H -1.049 0.429 -0.997
H -2.059 -3.841 -0.242
C -0.736 -1.664 -0.967
H -2.359 -3.456 -1.945
C 1.581 3.178 1.699
H 0.728 -0.789 1.157
H -3.605 -3.084 -0.719
C 0.321 3.698 1.772
C -0.265 -0.261 -0.679
C 0.319 1.279 1.233
H 1.283 1.080 -1.311
C -2.542 -3.143 -0.920
C -0.066 -0.112 0.844
H 0.829 -0.120 -2.525
O 2.111 -0.734 -1.018
H -0.983 -0.411 1.352

**COC(=O)C[C@H](CO)C(C)(C)C, C9H18O3**

Rotational constants (GHz): 1.533, 0.553, 0.479

30
C9H18O3
O 1.927 -0.906 1.213
H -3.007 1.895 3.418
H 0.016 -1.455 1.766
C 0.065 1.101 0.411
C -0.449 0.544 -2.420
C 0.619 -1.319 0.863
C 0.273 -0.510 -1.576
H -1.382 2.414 3.949
O -1.554 1.565 2.062
H -0.579 1.769 -0.152
H -1.177 -0.589 -0.014
H 1.991 -0.500 -2.874
H 1.830 -0.241 1.904
H 2.161 0.582 -1.494
H -1.522 0.546 -2.215
H 0.713 -2.296 0.397
C -0.194 -1.884 -2.065
H 0.328 -2.699 -1.567
C -0.109 -0.349 -0.082
C -1.953 1.645 3.436
H 2.331 -1.152 -1.264
H -0.001 -1.980 -3.134
H -1.790 0.691 3.931
C -0.274 1.228 1.869
H 1.102 1.406 0.289
H -0.311 0.326 -3.479
O 0.495 1.024 2.783
H -0.064 1.547 -2.241
H -1.266 -2.014 -1.904
C 1.779 -0.389 -1.809

**COC(=O)C[C@H](CO)[N+](=O)[O-], C5H9NO5**

Rotational constants (GHz): 2.044, 0.610, 0.535

20
C5H9NO5
H -0.006 -3.541 -0.970
O 1.143 2.565 1.754
H -2.065 0.235 -0.149
H 1.686 0.414 0.569
C 0.741 0.276 0.044
H 1.070 -3.702 0.429
O 1.236 -1.915 -0.617
C -1.614 1.224 -0.136
H -0.570 0.740 1.682
C 0.988 -3.328 -0.588
C 0.387 -1.187 0.112
H -1.115 2.517 -1.461
H 1.748 -3.767 -1.223
N 0.244 2.492 0.935
H -2.308 1.911 0.352
H 0.885 0.560 -0.997
C -0.343 1.122 0.689
O -1.378 1.593 -1.475
O -0.201 3.442 0.302
O -0.527 -1.650 0.748

**COC(=O)C[C@H](CO)[Si](C)(C)C, C8H18O3Si**

Rotational constants (GHz): 1.318, 0.424, 0.379

30
C8H18O3Si
C 0.498 -0.564 0.786
O 1.153 -2.371 2.138
H 0.156 0.020 1.645
H -2.299 1.560 -2.320
H 0.162 -2.520 -1.319
H -1.218 -0.646 -0.481
H 0.911 3.692 -0.451
O -0.541 -2.752 0.724
H -1.200 1.994 1.819
H 1.449 -0.101 -1.856
H 1.207 -4.408 1.751
C -1.374 2.124 -2.187
H -1.626 3.186 -2.220
H 1.761 -3.855 3.356
H -0.728 1.911 -3.039
C 1.019 -3.727 2.577
C 0.516 -0.657 -1.733
C 0.297 -2.008 1.175
C -1.666 2.173 0.849
H 1.571 -0.385 0.705
Si -0.546 1.695 -0.569
O 0.905 -2.020 -1.669
H -2.602 1.614 0.819
H -1.912 3.235 0.797
H 0.019 -3.903 2.964
H 1.756 2.362 -1.237
H 1.580 2.383 0.518
C 1.076 2.613 -0.422
C -0.231 -0.167 -0.496
H -0.094 -0.477 -2.624